Electron affinities of radicals, calculated (gas phase, 298.15 K, machine-learned potential, ±0.5 kcal/mol):

radical,anion,electron affinity (kcal/mol)
C=CCC(=N)O[CH]C#N,C=CCC(=N)O[CH-]C#N,41.2
C#CCC(=N)OCC[O],C#CCC(=N)OCC[O-],53.9
[O]COB(O)O,[O-]COB(O)O,69.8
[C]#CCCOC(C)=N,[C-]#CCCOC(C)=N,71.2
[C]#CCCC(=N)OCN,[C-]#CCCC(=N)OCN,75.1
[C]#CCOC(=N)CSC,[C-]#CCOC(=N)CSC,79.0
[C]#CCC(=N)OCCO,[C-]#CCC(=N)OCCO,80.7
[O]B(O)OCCO,[O-]B(O)OCCO,87.8
[O]B(O)OCO,[O-]B(O)OCO,87.9